Enthalpies of isomers, computed (gas phase, 298.15 K, ±0.2 kcal/mol):

**C15H18N4O2**

isomer,enthalpy above the lowest of these (kcal/mol)
O[C@@H](c1cnc2cnncc2n1)[C@@H]1CCC[C@@H]2CCO[C@@H]21,0.0
O[C@@H](c1cnc2cnncc2n1)[C@@H]1CCC[C@@H]2CCO[C@H]21,1.4
O[C@@H](c1cnc2cnncc2n1)[C@H]1CCC[C@@H]2CCO[C@@H]21,2.5
O[C@@H](c1cnc2cnncc2n1)[C@@H]1CCC[C@H]2CCO[C@H]21,4.2

**C4H5N5O3**

isomer,enthalpy above the lowest of these (kcal/mol)
CO/C=C/n1nnnc1[N+](=O)[O-],0.0
CO/C=C\n1nnnc1[N+](=O)[O-],0.3

**C7H11NO2**

isomer,enthalpy above the lowest of these (kcal/mol)
C=C[C@@H]1C(=O)N[C@H]1COC,0.0
C=C[C@@H]1C(=O)N[C@@H]1COC,0.5